Acidities of NC(=O)c1nc(CO)cc(C(F)(F)F)n1, computed (gas phase, 298.15 K, ±0.6 kcal/mol)

ion formed: atom, deprotonation enthalpy (kcal/mol)
[NH-]C(=O)c1nc(CO)cc(C(F)(F)F)n1: N, 349.7
NC(=O)c1nc(C[O-])cc(C(F)(F)F)n1: O, 352.1